## Geometry (calculated, gas phase, Å, at the energy minimum)

### CO[C@H](N[C@]12CCNC[C@@]1(OC)CCCOC2)[C@H]1CCCCN1, C17H33N3O3

56
CO[C@H](N[C@]12CCNC[C@@]1(OC)CCCOC2)[C@H]1CCCCN1
C 1.2326 0.0957 2.4977
O 0.4227 -0.5201 1.5214
C 0.9584 -0.5310 0.1787
N -0.0491 -0.3188 -0.7920
C -0.6432 0.9570 -1.1497
C 0.3571 1.7494 -2.0154
C -0.1990 3.0879 -2.4992
N -0.7087 3.9358 -1.4250
C -1.6370 3.2148 -0.5725
C -1.0859 1.8977 0.0173
O 0.1532 2.2154 0.6858
C 0.0930 3.1870 1.7050
C -2.1026 1.3232 1.0301
C -2.8139 -0.0003 0.7531
C -3.5120 -0.1268 -0.5876
O -2.6316 -0.4828 -1.6369
C -1.8121 0.5706 -2.0861
C 1.5759 -1.9048 -0.0922
C 2.7962 -2.2302 0.7645
C 3.3376 -3.6070 0.3871
C 2.2413 -4.6600 0.5161
C 1.0090 -4.2489 -0.2853
N 0.5226 -2.9109 0.0365
H 1.9146 -0.6120 2.9748
H 0.5743 0.5086 3.2621
H 1.8173 0.9101 2.0666
H 1.7189 0.2509 0.1120
H -0.7013 -1.0890 -0.8222
H 0.6278 1.1208 -2.8657
H 1.2621 1.9240 -1.4340
H 0.5725 3.6417 -3.0338
H -1.0128 2.9264 -3.2097
H 0.0784 4.2278 -0.8582
H -1.9331 3.8673 0.2498
H -2.5527 3.0140 -1.1300
H 1.0677 3.1867 2.1874
H -0.0978 4.1918 1.3183
H -0.6654 2.9601 2.4577
H -2.8708 2.0847 1.2034
H -1.5742 1.1937 1.9734
H -3.5704 -0.1198 1.5336
H -2.1199 -0.8326 0.8608
H -4.2444 -0.9315 -0.5473
H -4.0424 0.8001 -0.8465
H -1.3638 0.2048 -3.0092
H -2.4322 1.4352 -2.3278
H 1.8856 -1.9032 -1.1424
H 3.5655 -1.4636 0.6388
H 2.5054 -2.2376 1.8175
H 4.1952 -3.8668 1.0089
H 3.6908 -3.5809 -0.6484
H 1.9623 -4.7652 1.5691
H 2.5994 -5.6348 0.1786
H 1.2507 -4.2603 -1.3519
H 0.1942 -4.9571 -0.1339
H 0.1941 -2.8873 0.9970

Rotational constants (GHz): 0.436, 0.180, 0.166

### CO[C@H](N[C@]12CCNC[C@@]1(OC)CCCOC2)[C@@H]1CCCCN1, C17H33N3O3

56
CO[C@H](N[C@]12CCNC[C@@]1(OC)CCCOC2)[C@@H]1CCCCN1
C 0.5892 -3.8296 -0.5698
O -0.2118 -2.6786 -0.6893
C 0.5549 -1.4630 -0.6866
N -0.2580 -0.3530 -0.3431
C -0.8793 -0.2542 0.9784
C -2.2192 -1.0181 1.0361
C -3.0505 -0.7082 2.2733
N -3.2696 0.7301 2.3707
C -2.0094 1.4478 2.4779
C -1.1658 1.2565 1.2155
O -1.8986 1.6264 0.0393
C -2.6592 2.8114 0.1037
C 0.1153 2.0959 1.2469
C 0.9185 2.1495 2.5452
C 1.4024 0.7888 3.0729
O 1.3301 -0.2607 2.1265
C 0.0482 -0.8511 2.0350
C 1.2289 -1.2089 -2.0435
C 2.5621 -0.4808 -1.8778
C 3.2303 -0.2816 -3.2355
C 2.2818 0.3991 -4.2171
C 0.9484 -0.3413 -4.2748
N 0.3308 -0.5097 -2.9611
H 1.2166 -3.7843 0.3283
H 1.2418 -3.9763 -1.4355
H -0.0793 -4.6830 -0.4939
H 1.3479 -1.5748 0.0599
H -0.9601 -0.1961 -1.0531
H -2.7950 -0.7354 0.1553
H -2.0176 -2.0870 0.9683
H -2.5607 -1.1103 3.1729
H -4.0194 -1.2003 2.1899
H -3.8459 0.9374 3.1751
H -1.4138 1.1269 3.3440
H -2.2151 2.5104 2.6177
H -3.5325 2.6860 0.7456
H -2.0711 3.6658 0.4505
H -2.9888 3.0143 -0.9121
H -0.1603 3.1212 0.9932
H 0.7444 1.7262 0.4388
H 0.3460 2.6505 3.3288
H 1.7851 2.7831 2.3514
H 2.4501 0.8520 3.3617
H 0.8350 0.4994 3.9644
H 0.1978 -1.9027 1.7876
H -0.4364 -0.8212 3.0133
H 1.4283 -2.1849 -2.4974
H 3.2183 -1.0434 -1.2095
H 2.3696 0.4858 -1.4013
H 3.5143 -1.2599 -3.6364
H 4.1506 0.2944 -3.1286
H 2.7287 0.4514 -5.2120
H 2.0981 1.4277 -3.8918
H 0.2435 0.1823 -4.9207
H 1.0972 -1.3372 -4.7009
H 0.1631 0.4155 -2.5765

Rotational constants (GHz): 0.383, 0.181, 0.175

### CN(/C=C\Br)CC(=O)O, C5H8BrNO2

17
CN(/C=C\Br)CC(=O)O
C 0.1538 0.5453 1.9012
N 0.0370 -0.4028 0.8043
C -1.2430 -0.8150 0.5042
C -1.8197 -1.3524 -0.5793
Br -1.0683 -1.6986 -2.2779
C 1.0353 -0.2631 -0.2190
C 0.8037 0.9157 -1.1434
O -0.0650 1.7360 -1.0267
O 1.7280 0.9425 -2.1218
H 1.1772 0.5308 2.2725
H -0.5033 0.2387 2.7116
H -0.1022 1.5633 1.5986
H -1.9141 -0.7172 1.3494
H -2.8530 -1.6466 -0.5311
H 1.1049 -1.1624 -0.8234
H 2.0075 -0.1207 0.2556
H 1.5212 1.7064 -2.6749

Rotational constants (GHz): 1.528, 0.846, 0.618

### NC(=O)/C(Cc1ccco1)=N/O, C7H8N2O3

20
NC(=O)/C(Cc1ccco1)=N/O
N -2.8237 -0.1216 1.3641
C -2.0999 0.1257 0.2524
O -2.3852 -0.2922 -0.8553
C -0.8664 0.9662 0.4494
C 0.0652 1.0989 -0.7194
C 0.9253 -0.1102 -0.8542
C 0.7804 -1.2764 -1.5315
C 1.9316 -2.0685 -1.2161
C 2.6793 -1.3219 -0.3691
O 2.0818 -0.1226 -0.1315
N -0.7230 1.4875 1.6076
O 0.4342 2.2491 1.7130
H -3.6944 -0.6081 1.2661
H -2.5731 0.3214 2.2282
H 0.6835 1.9841 -0.5977
H -0.5409 1.1914 -1.6173
H -0.0540 -1.5331 -2.1595
H 2.1684 -3.0549 -1.5722
H 3.6184 -1.4835 0.1259
H 0.3926 2.5688 2.6173

Rotational constants (GHz): 1.410, 0.715, 0.542

### NC(=O)/C(Cc1ccco1)=N\O, C7H8N2O3

20
NC(=O)/C(Cc1ccco1)=N\O
N 1.3726 -1.5759 0.4563
C 0.6124 -1.8667 -0.6188
O 0.3619 -3.0317 -0.9326
C 0.1173 -0.7186 -1.4295
C 0.4902 0.7023 -1.0900
C -0.0875 1.1795 0.2001
C -1.3419 1.4881 0.6097
C -1.2441 1.8383 1.9961
C 0.0610 1.7132 2.3276
O 0.7894 1.3097 1.2453
N -0.6480 -0.8463 -2.4628
O -1.0351 -2.0863 -2.8492
H 1.6533 -2.3515 1.0300
H 1.4537 -0.6446 0.8258
H 1.5748 0.8143 -1.0458
H 0.1277 1.3203 -1.9087
H -2.2267 1.4655 -0.0014
H -2.0394 2.1462 2.6506
H 0.6154 1.8738 3.2329
H -0.6070 -2.7297 -2.2356

Rotational constants (GHz): 1.852, 0.604, 0.520

### CN(C)C/C=N/CCc1ccccc1, C12H18N2

32
CN(C)C/C=N/CCc1ccccc1
C 2.9506 -2.3114 1.3295
N 1.8524 -1.3666 1.2571
C 0.8445 -1.8356 0.3201
C 2.3422 -0.0547 0.8662
C 1.2574 0.9707 0.9780
N 1.0667 1.8479 0.0836
C -0.0325 2.7701 0.2945
C -1.0412 2.6381 -0.8480
C -1.6320 1.2568 -0.9304
C -1.2668 0.3825 -1.9521
C -1.7903 -0.9055 -2.0116
C -2.6824 -1.3415 -1.0392
C -3.0508 -0.4797 -0.0104
C -2.5298 0.8083 0.0401
H 3.4592 -2.4357 0.3607
H 3.6821 -1.9711 2.0608
H 2.5741 -3.2836 1.6438
H 1.2447 -1.9361 -0.7015
H 0.0058 -1.1425 0.2841
H 0.4735 -2.8068 0.6441
H 2.7428 -0.0364 -0.1584
H 3.1518 0.2172 1.5489
H 0.6364 0.9120 1.8802
H 0.3681 3.7847 0.2979
H -0.5318 2.5957 1.2568
H -0.5391 2.8768 -1.7854
H -1.8322 3.3752 -0.6974
H -0.5629 0.7144 -2.7040
H -1.4968 -1.5681 -2.8139
H -3.0888 -2.3420 -1.0825
H -3.7472 -0.8085 0.7483
H -2.8275 1.4753 0.8400

Rotational constants (GHz): 0.895, 0.504, 0.372